## Tautomers (computed, gas phase, 298.15 K, machine-learned potential, ±2 kJ/mol)

tautomer A	tautomer B	ΔH (A to B) (kJ/mol)	ΔG (A to B) (kJ/mol)
CC(=O)Nc1coc(C=O)n1	CC(O)=Nc1coc(C=O)n1	32	35
CC(=O)Nc1coc(C=O)n1	C=C(O)Nc1coc(C=O)n1	108	109
CC(=O)NCC(=O)OCCO	CC(O)=NCC(=O)OCCO	56	63
CC(=O)NCC(=O)OCCO	C=C(O)NCC(=O)OCCO	99	108
CC(=O)NCC(=O)OCCO	CC(=O)NC=C(O)OCCO	89	95
CC(=O)NCC(=O)OCCO	C=C(O)NC=C(O)OCCO	208	214
CC(=O)CCCOC=O	CC(O)=CCCOC=O	38	41
CC(=O)CCCOC=O	C=C(O)CCCOC=O	53	52
O=[N+]([O-])c1ccc2nc(Br)[nH]c2c1	O=[N+]([O-])c1ccc2[nH]c(Br)nc2c1	0	0
CCc1nc(SC)c[nH]1	CCc1ncc(SC)[nH]1	8	8
CCc1nc(SC)c[nH]1	CC=C1NC=C(SC)N1	110	107
N=C(N)CCC(=O)O	N=C(N)CC=C(O)O	84	85
CSc1ccnc(OC(C)=O)c1	C=C(O)Oc1cc(SC)ccn1	84	89
CC(=O)NC=C(c1ccc(F)cc1)C1CC1	CC(O)=NC=C(c1ccc(F)cc1)C1CC1	59	60
CC(=O)NC=C(c1ccc(F)cc1)C1CC1	C=C(O)NC=C(c1ccc(F)cc1)C1CC1	100	102
CC(=O)NC=C(c1ccc(F)cc1)C1CC1	C=C(O)N=CC(c1ccc(F)cc1)C1CC1	111	114
CC(=O)NC=C(c1ccc(F)cc1)C1CC1	CC(=O)N=CC(c1ccc(F)cc1)C1CC1	47	47